Bond dissociation enthalpies, computed (gas phase, 298.15 K, machine-learned potential, ±0.6 kcal/mol)

CC#CC1CCC=C1CF

| bond | radicals formed | bond dissociation enthalpy (kcal/mol) |
| --- | --- | --- |
| C-C | methyl radical, [CH3] + [C]#CC1CCC=C1CF | 125.2 |
| C-H | CC#CC1CC[C]=C1CF + hydrogen atom, [H] | 113.9 |
| C-C | [C]#CC + FCC1=CCC[CH]1 | 109.9 |
| C-C | CC#CC1[C]=CCC1 + [CH2]F | 107.8 |
| C-H | CC#CC1[CH]CC=C1CF + hydrogen atom, [H] | 98.1 |
| C-F | [CH2]C1=CCCC1C#CC + fluorine atom, [F] | 97.3 |
| C-H | [CH2]C#CC1CCC=C1CF + hydrogen atom, [H] | 90.7 |
| C-H | CC#CC1CCC=C1[CH]F + hydrogen atom, [H] | 85.2 |
| C-H | CC#CC1C[CH]C=C1CF + hydrogen atom, [H] | 84.6 |
| C-H | CC#C[C]1CCC=C1CF + hydrogen atom, [H] | 76.1 |

N#Cc1cc(C(F)(F)F)nc([N+](=O)[O-])n1

| bond | radicals formed | bond dissociation enthalpy (kcal/mol) |
| --- | --- | --- |
| C-C | [C]#N + O=[N+]([O-])c1n[c]cc(C(F)(F)F)n1 | 122.1 |
| C-H | N#Cc1[c]c(C(F)(F)F)nc([N+](=O)[O-])n1 + hydrogen atom, [H] | 118.5 |
| C-F | N#Cc1cc([C](F)F)nc([N+](=O)[O-])n1 + fluorine atom, [F] | 114.6 |
| C-C | N#Cc1c[c]nc([N+](=O)[O-])n1 + F[C](F)F | 101.7 |
| C-N | N#Cc1cc(C(F)(F)F)n[c]n1 + O=[N+][O-] | 61.3 |

CC(=O)OCN=CCCc1ccccc1

| bond | radicals formed | bond dissociation enthalpy (kcal/mol) |
| --- | --- | --- |
| C-H | CC(=O)OCN=CCCc1cc[c]cc1 + hydrogen atom, [H] | 112.8 |
| C-H | CC(=O)OCN=CCCc1c[c]ccc1 + hydrogen atom, [H] | 112.5 |
| C-H | CC(=O)OCN=CCCc1[c]cccc1 + hydrogen atom, [H] | 112.4 |
| C-C | [CH2]CC=NCOC(C)=O + phenyl radical, [c]1ccccc1 | 105.2 |
| C-O | acetyl radical, C[C]=O + [O]CN=CCCc1ccccc1 | 99.6 |
| C-H | [CH2]C(=O)OCN=CCCc1ccccc1 + hydrogen atom, [H] | 98.8 |
| C-H | CC(=O)OCN=[C]CCc1ccccc1 + hydrogen atom, [H] | 97.8 |
| C-C | methyl radical, [CH3] + O=[C]OCN=CCCc1ccccc1 | 94.9 |
| C-C | [CH]=NCOC(C)=O + [CH2]Cc1ccccc1 | 94.6 |
| C-H | CC(=O)OCN=C[CH]Cc1ccccc1 + hydrogen atom, [H] | 90.8 |
| C-H | CC(=O)OCN=CC[CH]c1ccccc1 + hydrogen atom, [H] | 90.3 |
| C-H | CC(=O)O[CH]N=CCCc1ccccc1 + hydrogen atom, [H] | 87.3 |
| C-O | CC([O])=O + [CH2]N=CCCc1ccccc1 | 81.0 |
| C-N | [CH2]OC(C)=O + [N]=CCCc1ccccc1 | 78.3 |
| C-C | [CH2]C=NCOC(C)=O + benzyl radical, [CH2]c1ccccc1 | 69.4 |

CP(C)CPc1ccc(C(F)(F)F)cc1

| bond | radicals formed | bond dissociation enthalpy (kcal/mol) |
| --- | --- | --- |
| C-F | CP(C)CPc1ccc([C](F)F)cc1 + fluorine atom, [F] | 118.6 |
| C-H | CP(C)CPc1c[c]c(C(F)(F)F)cc1 + hydrogen atom, [H] | 113.8 |
| C-H | CP(C)CPc1[c]cc(C(F)(F)F)cc1 + hydrogen atom, [H] | 112.8 |
| C-C | CP(C)CPc1cc[c]cc1 + F[C](F)F | 110.4 |
| C-H | [CH2]P(C)CPc1ccc(C(F)(F)F)cc1 + hydrogen atom, [H] | 97.4 |
| C-H | CP(C)[CH]Pc1ccc(C(F)(F)F)cc1 + hydrogen atom, [H] | 92.3 |
| C-P | CP(C)C[PH] + FC(F)(F)c1cc[c]cc1 | 84.8 |
| P-H | CP(C)C[P]c1ccc(C(F)(F)F)cc1 + hydrogen atom, [H] | 77.7 |
| C-P | methyl radical, [CH3] + C[P]CPc1ccc(C(F)(F)F)cc1 | 73.5 |
| C-P | C[P]C + [CH2]Pc1ccc(C(F)(F)F)cc1 | 71.1 |
| C-P | [CH2]P(C)C + FC(F)(F)c1ccc([PH])cc1 | 64.8 |

CCOc1nc(OCNC(F)F)ncc1F

| bond | radicals formed | bond dissociation enthalpy (kcal/mol) |
| --- | --- | --- |
| C-F | CCOc1[c]cnc(OCNC(F)F)n1 + fluorine atom, [F] | 123.1 |
| C-F | CCOc1nc(OCN[CH]F)ncc1F + fluorine atom, [F] | 121.8 |
| C-H | CCOc1nc(OCNC(F)F)n[c]c1F + hydrogen atom, [H] | 109.7 |
| C-O | CCOc1n[c]ncc1F + [O]CNC(F)F | 109.0 |
| C-O | CC[O] + Fc1[c]nc(OCNC(F)F)nc1 | 105.9 |
| N-H | CCOc1nc(OC[N]C(F)F)ncc1F + hydrogen atom, [H] | 104.8 |
| C-H | [CH2]COc1nc(OCNC(F)F)ncc1F + hydrogen atom, [H] | 103.0 |
| C-H | CCOc1nc(OCN[C](F)F)ncc1F + hydrogen atom, [H] | 101.8 |
| C-H | CCOc1nc(O[CH]NC(F)F)ncc1F + hydrogen atom, [H] | 100.7 |
| C-H | C[CH]Oc1nc(OCNC(F)F)ncc1F + hydrogen atom, [H] | 98.0 |
| C-N | CCOc1nc(OC[NH])ncc1F + F[CH]F | 97.4 |
| C-N | [CH2]Oc1ncc(F)c(OCC)n1 + [NH]C(F)F | 93.0 |
| C-C | methyl radical, [CH3] + [CH2]Oc1nc(OCNC(F)F)ncc1F | 92.7 |
| C-O | ethyl radical, [CH2]C + [O]c1nc(OCNC(F)F)ncc1F | 78.0 |
| C-O | CCOc1nc([O])ncc1F + [CH2]NC(F)F | 76.3 |

Nc1nc(NO)oc1OC(F)(F)F

| bond | radicals formed | bond dissociation enthalpy (kcal/mol) |
| --- | --- | --- |
| C-F | Nc1nc(NO)oc1O[C](F)F + fluorine atom, [F] | 128.7 |
| C-N | amino radical, [NH2] + ONc1n[c]c(OC(F)(F)F)o1 | 112.4 |
| C-O | Nc1[c]oc(NO)n1 + [O]C(F)(F)F | 107.8 |
| C-N | Nc1n[c]oc1OC(F)(F)F + [NH]O | 92.5 |
| N-H | [NH]c1nc(NO)oc1OC(F)(F)F + hydrogen atom, [H] | 87.7 |
| O-H | Nc1nc(N[O])oc1OC(F)(F)F + hydrogen atom, [H] | 76.5 |
| N-H | Nc1nc([N]O)oc1OC(F)(F)F + hydrogen atom, [H] | 74.8 |
| C-O | Nc1nc(NO)oc1[O] + F[C](F)F | 49.0 |
| N-O | [NH]c1nc(N)c(OC(F)(F)F)o1 + hydroxyl radical, [OH] | 39.6 |

N#CC(O)C(=O)OCCN

| bond | radicals formed | bond dissociation enthalpy (kcal/mol) |
| --- | --- | --- |
| O-H | N#CC([O])C(=O)OCCN + hydrogen atom, [H] | 112.0 |
| C-O | N#CC(O)[C]=O + NCC[O] | 103.6 |
| N-H | N#CC(O)C(=O)OCC[NH] + hydrogen atom, [H] | 101.0 |
| C-H | N#CC(O)C(=O)O[CH]CN + hydrogen atom, [H] | 99.4 |
| C-C | [C]#N + NCCOC(=O)[CH]O | 99.0 |
| C-O | N#CC(O)C([O])=O + [CH2]CN | 96.6 |
| C-H | N#CC(O)C(=O)OC[CH]N + hydrogen atom, [H] | 90.6 |
| C-N | [CH2]COC(=O)C(O)C#N + amino radical, [NH2] | 87.2 |
| C-C | [CH2]OC(=O)C(O)C#N + [CH2]N | 84.8 |
| C-O | N#C[CH]C(=O)OCCN + hydroxyl radical, [OH] | 82.4 |
| C-H | N#C[C](O)C(=O)OCCN + hydrogen atom, [H] | 78.6 |
| C-C | N#C[CH]O + NCCO[C]=O | 78.1 |

CSc1cscc1Cc1ccccc1

| bond | radicals formed | bond dissociation enthalpy (kcal/mol) |
| --- | --- | --- |
| C-H | CSc1[c]scc1Cc1ccccc1 + hydrogen atom, [H] | 118.2 |
| C-H | CSc1cs[c]c1Cc1ccccc1 + hydrogen atom, [H] | 117.1 |
| C-H | CSc1cscc1Cc1cc[c]cc1 + hydrogen atom, [H] | 112.9 |
| C-H | CSc1cscc1Cc1[c]cccc1 + hydrogen atom, [H] | 112.9 |
| C-H | CSc1cscc1Cc1c[c]ccc1 + hydrogen atom, [H] | 112.5 |
| C-C | CSc1[c]csc1 + benzyl radical, [CH2]c1ccccc1 | 96.3 |
| C-H | [CH2]Sc1cscc1Cc1ccccc1 + hydrogen atom, [H] | 95.3 |
| C-C | [CH2]c1cscc1SC + phenyl radical, [c]1ccccc1 | 92.5 |
| C-S | C[S] + [c]1cscc1Cc1ccccc1 | 90.3 |
| C-H | CSc1cscc1[CH]c1ccccc1 + hydrogen atom, [H] | 83.3 |
| C-S | methyl radical, [CH3] + [S]c1cscc1Cc1ccccc1 | 65.4 |